Computed enthalpies of homolysis of CC(=O)CCSSCN(C)C (isolated molecules, 298.15 K, ±0.5 kcal/mol)

| bond | radicals formed | enthalpy of homolysis (kcal/mol) |
| --- | --- | --- |
| C-H | [CH2]C(=O)CCSSCN(C)C + [H] | 96.5 |
| C-H | CC(=O)C[CH]SSCN(C)C + [H] | 93.7 |
| C-H | [CH2]N(C)CSSCCC(C)=O + [H] | 93.1 |
| C-H | CC(=O)[CH]CSSCN(C)C + [H] | 91.5 |
| C-H | CC(=O)CCSS[CH]N(C)C + [H] | 87.3 |
| C-C | [CH3] + CN(C)CSSCC[C]=O | 85.4 |
| C-C | C[C]=O + [CH2]CSSCN(C)C | 83.1 |
| C-N | C[N]CSSCCC(C)=O + [CH3] | 79.0 |
| C-C | [CH2]C(C)=O + [CH2]SSCN(C)C | 78.6 |
| C-N | [CH2]SSCCC(C)=O + C[N]C | 75.5 |
| S-S | CC(=O)CC[S] + CN(C)C[S] | 65.6 |
| C-S | [CH2]CC(C)=O + CN(C)CS[S] | 59.9 |
| C-S | CC(=O)CCS[S] + [CH2]N(C)C | 52.1 |